Geometry and vibrations (computed, gas phase, Å, at the energy minimum)

CC(C)[C@@H]1C[C@H]1/C=C/Oc1ccccc1, C14H18O:

Frequencies (harmonic, cm-1): 23, 35, 42, 70, 78, 144, 168, 228, 232, 247, 252, 284, 324, 340, 411, 421, 427, 457, 483, 510, 588, 612, 632, 704, 768, 787, 812, 836, 839, 864, 906, 908, 929, 940, 947, 961, 980, 981, 999, 1012, 1017, 1044, 1050, 1098, 1105, 1112, 1124, 1160, 1166, 1173, 1189, 1196, 1225, 1240, 1274, 1294, 1298, 1328, 1342, 1352, 1355, 1380, 1403, 1419, 1448, 1491, 1493, 1498, 1502, 1510, 1520, 1530, 1639, 1648, 1725, 3011, 3025, 3028, 3097, 3102, 3110, 3113, 3128, 3134, 3136, 3165, 3168, 3184, 3192, 3204, 3209, 3214, 3227
Zero-point energy: 178.7 kcal/mol
Entropy at 298.15 K (vibrations below 60 cm^-1 counted as 60): 512.3 J/(mol K)
Rotational constants (GHz): 1.255, 0.233, 0.219

33
CC(C)[C@@H]1C[C@H]1/C=C/Oc1ccccc1
H 4.27 3.69 -2.89
C -1.45 -1.07 1.15
H -2.69 0.68 1.59
C -1.28 -0.68 2.58
C 0.05 1.38 0.08
H -0.59 2.27 1.84
C -0.69 1.42 1.18
O 0.87 2.42 -0.26
C 3.83 2.90 -2.30
H -2.15 -3.55 2.06
H -3.84 -2.25 -1.04
C 2.66 0.87 -0.79
C -1.66 0.36 1.55
C 4.45 1.65 -2.21
H -3.49 -1.59 1.33
H -3.16 -0.63 -0.93
H -0.28 -0.63 2.98
H 5.38 1.48 -2.72
C 2.62 3.13 -1.65
H -0.54 -1.29 0.61
H -2.04 -0.99 3.28
H 0.01 0.57 -0.64
H -2.13 -1.99 -1.37
C 3.87 0.65 -1.45
H -3.24 -4.00 0.75
H 4.35 -0.31 -1.37
C -2.97 -1.68 -0.74
C -2.64 -1.91 0.73
C -2.38 -3.39 1.01
H 2.12 4.08 -1.71
C 2.04 2.11 -0.90
H 2.23 0.09 -0.17
H -1.53 -3.74 0.42

C[C@@]1(C(N)=O)CCC[C@](O)(S(=O)(=O)CS(N)(=O)=O)O[C@@H]1Br, C9H17BrN2O7S2:

Frequencies (harmonic, cm-1): 26, 41, 58, 67, 71, 98, 121, 142, 155, 172, 189, 202, 213, 224, 242, 258, 262, 270, 293, 294, 304, 320, 340, 352, 358, 369, 409, 411, 443, 459, 467, 493, 500, 520, 534, 553, 560, 576, 611, 634, 641, 677, 722, 747, 763, 783, 788, 831, 858, 873, 908, 927, 938, 986, 1003, 1016, 1070, 1084, 1102, 1104, 1115, 1122, 1147, 1157, 1170, 1183, 1218, 1238, 1243, 1266, 1290, 1294, 1341, 1371, 1378, 1382, 1387, 1394, 1407, 1413, 1414, 1422, 1470, 1485, 1496, 1504, 1512, 1520, 1569, 1628, 1756, 3026, 3050, 3058, 3066, 3076, 3095, 3110, 3131, 3139, 3157, 3162, 3174, 3519, 3603, 3604, 3650, 3743
Zero-point energy: 183.1 kcal/mol
Entropy at 298.15 K (vibrations below 60 cm^-1 counted as 60): 641.8 J/(mol K)
Rotational constants (GHz): 0.413, 0.143, 0.139

38
C[C@@]1(C(N)=O)CCC[C@](O)(S(=O)(=O)CS(N)(=O)=O)O[C@@H]1Br
O -1.70 0.35 -0.68
C -0.71 0.64 0.22
O -0.45 1.76 2.65
N 4.18 -0.56 -1.98
Br 2.60 0.26 1.40
C 3.15 -1.22 -1.41
C 1.87 0.98 -1.74
H 0.77 2.77 -2.03
O 0.05 -0.51 0.52
H 0.79 2.15 0.46
C 0.57 1.76 -1.66
H -2.25 -0.37 -0.32
C 0.82 -1.28 -2.18
O 3.25 -2.38 -1.04
O -3.36 -2.50 3.01
H 1.15 -1.22 -3.22
H 5.07 -1.02 -1.96
S -1.45 1.10 1.88
H 2.22 0.99 -2.77
H -1.85 -0.20 3.78
C -1.76 -0.46 2.73
C 1.38 -0.70 0.17
N -4.40 -0.30 2.72
C 0.01 1.89 -0.25
H -4.54 0.49 2.11
H -0.19 -0.89 -2.10
C 1.79 -0.49 -1.29
S -3.23 -1.32 2.23
O -3.18 -1.42 0.80
O -2.72 1.74 1.64
H 2.62 1.50 -1.13
H 4.17 0.44 -2.08
H -0.92 -1.12 2.55
H -0.74 2.68 -0.23
H -5.23 -0.81 3.00
H 0.82 -2.33 -1.88
H -0.18 1.33 -2.32
H 1.58 -1.74 0.42

C[C@@]1(C(N)=O)CCC[C@](O)(S(=O)(=O)CS(N)(=O)=O)O[C@H]1Br, C9H17BrN2O7S2:

Frequencies (harmonic, cm-1): 35, 51, 59, 66, 74, 93, 130, 134, 150, 172, 185, 198, 227, 241, 247, 261, 268, 272, 278, 298, 310, 320, 333, 346, 353, 360, 389, 422, 454, 473, 485, 492, 512, 524, 529, 551, 578, 581, 616, 631, 694, 715, 730, 762, 767, 789, 795, 840, 864, 885, 909, 929, 940, 964, 992, 1040, 1072, 1084, 1091, 1097, 1110, 1131, 1146, 1158, 1170, 1173, 1195, 1226, 1239, 1253, 1270, 1304, 1337, 1354, 1370, 1378, 1379, 1388, 1401, 1406, 1415, 1420, 1467, 1485, 1496, 1500, 1510, 1524, 1596, 1628, 1755, 3038, 3044, 3057, 3060, 3077, 3090, 3104, 3118, 3129, 3138, 3149, 3156, 3478, 3563, 3604, 3630, 3743
Zero-point energy: 183.0 kcal/mol
Entropy at 298.15 K (vibrations below 60 cm^-1 counted as 60): 639.8 J/(mol K)
Rotational constants (GHz): 0.371, 0.179, 0.149

38
C[C@@]1(C(N)=O)CCC[C@](O)(S(=O)(=O)CS(N)(=O)=O)O[C@H]1Br
S -1.67 3.51 -0.70
C 0.10 3.62 -0.95
H 0.60 -1.62 -2.07
S 1.18 2.37 -0.26
H 2.27 -2.09 -1.91
O 1.06 -2.39 2.77
O -2.12 2.38 -1.47
O 0.97 2.32 1.16
H -2.25 -2.16 0.52
H 2.43 0.26 -1.94
C 0.11 -2.69 2.06
C 1.18 -2.39 -0.11
H -0.80 1.33 -2.13
H -1.65 -3.75 1.93
H -0.70 -4.02 3.34
H -1.67 2.26 1.15
H 1.08 -3.45 -0.36
C 1.45 -1.60 -1.39
H 2.47 -0.08 -0.23
N -1.97 3.18 0.84
H 0.45 4.54 -0.47
C -0.08 -2.01 0.70
H -1.73 3.93 1.48
C 0.63 0.74 -1.00
H 0.26 3.68 -2.02
O 0.10 0.97 -2.24
H -1.41 -1.90 -0.99
C -0.06 -0.50 0.97
O 2.48 2.68 -0.79
H -1.34 -3.49 -0.24
H 2.04 -2.30 0.55
N -0.78 -3.65 2.41
O -0.40 0.23 -0.19
C 1.85 -0.15 -1.12
O -2.16 4.82 -0.97
C -1.35 -2.42 -0.04
Br -1.42 -0.02 2.30
H 0.87 -0.17 1.42